**Tautomers (computed, isolated molecules, 298.15 K, from a machine-learned potential, ±0.02 eV)**

tautomer A: tautomer B; ΔH (A to B) (eV); ΔG (A to B) (eV)
- OC(=NCc1ccccc1)OCBr: O=C(NCc1ccccc1)OCBr; -0.878; -0.896
- C=C(O)Oc1ccccc1OC(C)=O: CC(=O)Oc1ccccc1OC(C)=O; -0.920; -0.968
- C=C(O)Oc1ccccc1OC(=C)O: CC(=O)Oc1ccccc1OC(C)=O; -2.083; -2.150
- C#CC=C(O)SCCC(=O)O: C#CCC(=O)SCCC(=O)O; -0.483; -0.522
- C#CCC(=O)SCC=C(O)O: C#CCC(=O)SCCC(=O)O; -0.856; -0.887
- C#CC=C(O)SCC=C(O)O: C#CCC(=O)SCCC(=O)O; -1.505; -1.548
- C#CC(O)=C(O)OCC(=O)O: C#CC(O)C(=O)OCC(=O)O; -0.790; -0.818
- C#CC(=O)C(O)OC=C(O)O: C#CC(O)C(=O)OCC(=O)O; -1.546; -1.562
- C#CC(O)=C(O)OC=C(O)O: C#CC(O)C(=O)OCC(=O)O; -1.925; -1.908
- C#CC(=O)C(O)OCC(=O)O: C#CC(O)C(=O)OCC(=O)O; -0.626; -0.626
- N=NC1=NSNN1: NNc1nnsn1; -1.594; -1.598
- N=NC1=NNSN1: NNc1nnsn1; -1.866; -1.868
- NN=c1nns[nH]1: NNc1nnsn1; -1.034; -1.025
- C=C(O)COC(=O)COS(C)(=O)=O: CC(=O)COC(=O)COS(C)(=O)=O; -0.481; -0.506
- CC(O)=COC(O)=COS(C)(=O)=O: CC(=O)COC(=O)COS(C)(=O)=O; -1.449; -1.452
- C=C(O)COC(O)=COS(C)(=O)=O: CC(=O)COC(=O)COS(C)(=O)=O; -1.583; -1.591
- CC(=O)COC(O)=COS(C)(=O)=O: CC(=O)COC(=O)COS(C)(=O)=O; -1.080; -1.076
- COC(=O)CC(O)=CC=CC1CC1: COC(=O)CC(=O)C=CCC1CC1; -0.212; -0.203
- COC(O)=CC(O)=CC=CC1CC1: COC(=O)CC(=O)C=CCC1CC1; -1.107; -1.093
- COC(=O)C=C(O)CC=CC1CC1: COC(=O)CC(=O)C=CCC1CC1; 0.028; 0.020
- COC(O)=CC(=O)C=CCC1CC1: COC(=O)CC(=O)C=CCC1CC1; -0.291; -0.318
- CC(C)CNC(O)=NCC#N: CC(C)CNC(=O)NCC#N; -0.636; -0.659
- CC(C)CN=C(O)NCC#N: CC(C)CNC(=O)NCC#N; -0.707; -0.734
- CC(=C(O)O)S(C)(=O)=O: CC(C(=O)O)S(C)(=O)=O; -0.576; -0.582
- N#Cc1cccc(N=CCO)c1: N#Cc1cccc(NCC=O)c1; -0.229; -0.230
- N#Cc1cccc(NC=CO)c1: N#Cc1cccc(NCC=O)c1; -0.407; -0.399
- Cc1ccc(C=C(O)C(O)C=N)cc1: Cc1ccc(CC(=O)C(=O)CN)cc1; -0.598; -0.644
- Cc1ccc(CC(O)C(=O)C=N)cc1: Cc1ccc(CC(=O)C(=O)CN)cc1; -0.250; -0.302
- Cc1ccc(CC(=O)C(O)C=N)cc1: Cc1ccc(CC(=O)C(=O)CN)cc1; -0.174; -0.214
- Cc1ccc(C=C(O)C(=O)CN)cc1: Cc1ccc(CC(=O)C(=O)CN)cc1; 0.073; 0.039